**Bonds broken and formed, computed (isolated molecules, 298.15 K, bond dissociation enthalpies in kJ/mol, machine-learned potential, ±2 kJ/mol)**

CC(C)(C)COC(=O)O + Br -> CC(C)(C)Br + COC(=O)O; broken C-C in CC(C)(C)COC(=O)O 370.3, Br-H in Br 364.7; formed C-Br in CC(C)(C)Br 297.3, C-H in COC(=O)O 419.0; ΔH 735.0 - 716.3 = 18.7 kJ/mol